# Molecules heated until they break, 1.5 ps at each temperature, computed

| SMILES | first breaks at (K) | bonds broken | pieces |
| --- | --- | --- | --- |
| COC1COC(SSC(=O)SC23CC4CC(CC(C4)C2)C3)COC(PN)CO1 | 3200 | C–H and C–O | C18H29NO5PS3 and H |
| N#C[SiH2][SiH](OC(F)(F)c1ccc(Cl)cc1)SC(F)(F)F | none up to 4000 | none | C9H7ClF5NOSSi2 |
| ON[SiH2]C1CCC1[SiH2]NO | 3200 | O–H and 2 Si–H | C4H11N2O2Si2, H2 (hydrogen) and H |
| O=C(ONS)[SiH](NBOS)[SiH]([SiH2]NO)C(F)(F)F | 2500 | C–Si, N–O, O–S and S–H | CH8BF3N2O2Si3, H2NS, CO2 and HS |